## Calculated tautomers (isolated molecules, 298.15 K, ±0.018 eV)

| tautomer A | tautomer B | ΔH (A to B) (eV) | ΔG (A to B) (eV) |
| --- | --- | --- | --- |
| C=CNC(C=C)B(O)O | C=CC(N=CC)B(O)O | -0.216 | -0.264 |